Conformers (calculated, isolated molecules, atoms numbered as in the SMILES, hydrogens last, ±0.4 kJ/mol)

CCCC(=O)[C@H](O)OC:

conformer	shape	energy above the lowest (kJ/mol)
1	C1-C2-C3-C4 -179°; C2-C3-C4-O5 3°; C3-C4-C6-O7 -172°; C4-C6-O7-H18 -19°; C4-C6-O8-C9 -176°; hydrogen bond O7-H···O5 2.03 Å	0.00
2	C1-C2-C3-C4 -71°; C2-C3-C4-O5 -12°; C3-C4-C6-O7 -179°; C4-C6-O7-H18 -15°; C4-C6-O8-C9 -177°; hydrogen bond O7-H···O5 2.02 Å	0.07
3	C1-C2-C3-C4 -70°; C2-C3-C4-O5 -16°; C3-C4-C6-O7 -180°; C4-C6-O7-H18 -14°; C4-C6-O8-C9 -175°; hydrogen bond O7-H···O5 2.02 Å	0.11
4	C1-C2-C3-C4 72°; C2-C3-C4-O5 6°; C3-C4-C6-O7 -172°; C4-C6-O7-H18 -17°; C4-C6-O8-C9 -177°; hydrogen bond O7-H···O5 2.02 Å	0.25
5	C1-C2-C3-C4 60°; C2-C3-C4-O5 -127°; C3-C4-C6-O7 180°; C4-C6-O7-H18 -13°; C4-C6-O8-C9 -176°; hydrogen bond O7-H···O5 2.00 Å	2.56

CCCC(=O)[C@H](O)[S@](C)=O:

conformer	shape	energy above the lowest (kJ/mol)
1	C1-C2-C3-C4 70°; C2-C3-C4-O5 10°; C3-C4-C6-O7 -169°; C4-C6-O7-H19 -8°; C4-C6-S8-C9 51°; hydrogen bond O7-H···O5 1.97 Å	0.00
2	C1-C2-C3-C4 -180°; C2-C3-C4-O5 6°; C3-C4-C6-O7 -170°; C4-C6-O7-H19 -9°; C4-C6-S8-C9 51°; hydrogen bond O7-H···O5 1.97 Å	0.60
3	C1-C2-C3-C4 -73°; C2-C3-C4-O5 -3°; C3-C4-C6-O7 -170°; C4-C6-O7-H19 -9°; C4-C6-S8-C9 52°; hydrogen bond O7-H···O5 1.97 Å	1.56
4	C1-C2-C3-C4 57°; C2-C3-C4-O5 -129°; C3-C4-C6-O7 -174°; C4-C6-O7-H19 -7°; C4-C6-S8-C9 52°; hydrogen bond O7-H···O5 1.95 Å	3.36

CCCC(=O)[C@H](O)c1ccc(Cl)cc1:

conformer	shape	energy above the lowest (kJ/mol)
1	C1-C2-C3-C4 68°; C2-C3-C4-O5 39°; C3-C4-C6-O7 -170°; C4-C6-O7-H23 -4°; C4-C6-C8-C9 -103°; hydrogen bond O7-H···O5 1.97 Å	0.00
2	C1-C2-C3-C4 -178°; C2-C3-C4-O5 75°; C3-C4-C6-O7 -180°; C4-C6-O7-H23 3°; C4-C6-C8-C9 -98°; hydrogen bond O7-H···O5 1.96 Å	0.66
3	C1-C2-C3-C4 -69°; C2-C3-C4-O5 -22°; C3-C4-C6-O7 176°; C4-C6-O7-H23 6°; C4-C6-C8-C9 78°; hydrogen bond O7-H···O5 1.96 Å	1.09
4	C1-C2-C3-C4 179°; C2-C3-C4-O5 -5°; C3-C4-C6-O7 -180°; C4-C6-O7-H23 4°; C4-C6-C8-C9 -98°; hydrogen bond O7-H···O5 1.95 Å	1.41
5	C1-C2-C3-C4 180°; C2-C3-C4-O5 1°; C3-C4-C6-O7 -176°; C4-C6-O7-H23 0°; C4-C6-C8-C9 79°; hydrogen bond O7-H···O5 1.95 Å	1.60

CN(C)[C@H](O)C(=O)CS(C)(=O)=O:

conformer	shape	energy above the lowest (kJ/mol)
1	C1-N2-C4-O5 56°; N2-C4-O5-H20 -118°; N2-C4-C6-O7 124°; C4-C6-C8-S9 -94°; C6-C8-S9-C10 -69°; hydrogen bond O5-H···O7 2.04 Å	0.00
2	C1-N2-C4-O5 -67°; N2-C4-O5-H20 -117°; N2-C4-C6-O7 126°; C4-C6-C8-S9 137°; C6-C8-S9-C10 69°; hydrogen bond O5-H···O7 2.03 Å	3.87
3	C1-N2-C4-O5 -67°; N2-C4-O5-H20 -126°; N2-C4-C6-O7 130°; C4-C6-C8-S9 -59°; C6-C8-S9-C10 96°; hydrogen bond O5-H···O7 2.00 Å	8.74
4	C1-N2-C4-O5 54°; N2-C4-O5-H20 -119°; N2-C4-C6-O7 124°; C4-C6-C8-S9 -75°; C6-C8-S9-C10 -176°; hydrogen bond O5-H···O7 2.03 Å	10.81